Calculated bond strengths (isolated molecules, 298.15 K, some bonds left out, from a machine-learned potential, ±2 kJ/mol)

**CC(=O)N1CCOCC1**

bond: radicals formed, bond dissociation enthalpy (kJ/mol)
C-C: [CH3] (methyl radical) + O=[C]N1CCOCC1, 361
C-N: C[C]=O (acetyl radical) + C1COCC[N]1, 378
C-H: CC(=O)N1[CH]COCC1 + [H] (hydrogen atom), 389
C-H: CC(=O)N1C[CH]OCC1 + [H] (hydrogen atom), 408
C-H: [CH2]C(=O)N1CCOCC1 + [H] (hydrogen atom), 415

**FC(F)(F)n1cccn1**

C-N: F[C](F)F + C1=C[N]N=C1, 421
C-H: FC(F)(F)n1cc[c]n1 + [H] (hydrogen atom), 493
C-H: FC(F)(F)n1[c]ccn1 + [H] (hydrogen atom), 506
C-H: FC(F)(F)n1c[c]cn1 + [H] (hydrogen atom), 507
C-F: [F] (fluorine atom) + F[C](F)n1cccn1, 522

**CN=CCC1CCC1**

C-N: [CH3] (methyl radical) + [N]=CCC1CCC1, 310
C-C: [CH2]C=NC + [CH]1CCC1, 332
C-H: CN=C[CH]C1CCC1 + [H] (hydrogen atom), 364
C-C: [CH]=NC + [CH2]C1CCC1, 373
C-H: [CH2]N=CCC1CCC1 + [H] (hydrogen atom), 373
C-H: CN=[C]CC1CCC1 + [H] (hydrogen atom), 404
C-H: CN=CC[C]1CCC1 + [H] (hydrogen atom), 413
C-H: CN=CCC1C[CH]C1 + [H] (hydrogen atom), 418
C-H: CN=CCC1[CH]CC1 + [H] (hydrogen atom), 420

**CC(C)(C)CCCBr**

C-Br: [CH2]CCC(C)(C)C + [Br] (bromine atom), 299
C-C: C[C](C)C (tert-butyl radical) + [CH2]CCBr, 360
C-C: [CH3] (methyl radical) + C[C](C)CCCBr, 363
C-C: [CH2]C(C)(C)C + [CH2]CBr, 364
C-C: [CH2]CC(C)(C)C + [CH2]Br, 374
C-H: CC(C)(C)C[CH]CBr + [H] (hydrogen atom), 399
C-H: CC(C)(C)CC[CH]Br + [H] (hydrogen atom), 413
C-H: CC(C)(C)[CH]CCBr + [H] (hydrogen atom), 417
C-H: [CH2]C(C)(C)CCCBr + [H] (hydrogen atom), 426

**Nc1ccncc1**

N-H: [NH]c1ccncc1 + [H] (hydrogen atom), 401
C-N: [NH2] (amino radical) + [c]1ccncc1, 443
C-H: Nc1c[c]ncc1 + [H] (hydrogen atom), 449
C-H: Nc1[c]cncc1 + [H] (hydrogen atom), 476

**CN(C)CSCC(=O)O**

C-S: CN(C)C[S] + [CH2]C(=O)O, 295
C-S: [CH2]N(C)C + O=C(O)C[S], 298
C-N: C[N]C + [CH2]SCC(=O)O, 322
C-N: [CH3] (methyl radical) + C[N]CSCC(=O)O, 339
C-C: [CH2]SCN(C)C + O=[C]O, 361
C-H: CN(C)CS[CH]C(=O)O + [H] (hydrogen atom), 373
C-H: CN(C)[CH]SCC(=O)O + [H] (hydrogen atom), 382
C-H: [CH2]N(C)CSCC(=O)O + [H] (hydrogen atom), 397
O-H: CN(C)CSCC([O])=O + [H] (hydrogen atom), 453
C-O: CN(C)CSC[C]=O + [OH] (hydroxyl radical), 464

**CCC1CCCC(F)O1**

C-C: [CH2]C (ethyl radical) + FC1CCC[CH]O1, 373
C-C: [CH3] (methyl radical) + [CH2]C1CCCC(F)O1, 380
C-H: CC[C]1CCCC(F)O1 + [H] (hydrogen atom), 404
C-H: CCC1CCC[C](F)O1 + [H] (hydrogen atom), 412
C-H: CCC1C[CH]CC(F)O1 + [H] (hydrogen atom), 417
C-H: C[CH]C1CCCC(F)O1 + [H] (hydrogen atom), 419
C-H: CCC1[CH]CCC(F)O1 + [H] (hydrogen atom), 421
C-H: [CH2]CC1CCCC(F)O1 + [H] (hydrogen atom), 425
C-F: CCC1CCC[CH]O1 + [F] (fluorine atom), 496

**CP(C)C(O)CC=O**

C-P: C[P]C + O=CC[CH]O, 283
C-P: [CH3] (methyl radical) + C[P]C(O)CC=O, 316
C-C: CP(C)[CH]O + [CH2]C=O, 325
C-C: [CH2]C(O)P(C)C + [CH]=O (formyl radical), 355
C-H: CP(C)C(O)C[C]=O + [H] (hydrogen atom), 377
C-H: CP(C)[C](O)CC=O + [H] (hydrogen atom), 380
C-O: CP(C)[CH]CC=O + [OH] (hydroxyl radical), 382
C-H: CP(C)C(O)[CH]C=O + [H] (hydrogen atom), 383
C-H: [CH2]P(C)C(O)CC=O + [H] (hydrogen atom), 413
O-H: CP(C)C([O])CC=O + [H] (hydrogen atom), 414